Acidities (computed, gas phase, 298.15 K, ±0.5 kcal/mol):

CC(=O)Nc1ccc(Br)[nH]1

ion formed: atom, deprotonation enthalpy (kcal/mol)
- CC(=O)Nc1ccc(Br)[n-]1: N, 338.5
- CC(=O)[N-]c1ccc(Br)[nH]1: N, 338.9
- [CH2-]C(=O)Nc1ccc(Br)[nH]1: C, 360.2

N#CCC=CCC(=O)O

- N#CCC=CCC(=O)[O-]: O, 335.1
- N#C[CH-]C=CCC(=O)O: C, 344.4
- N#CCC=C[CH-]C(=O)O: C, 344.8